Proton affinities (calculated, gas phase, 298.15 K, from a machine-learned potential, ±0.02 eV)

COS(=O)(=O)OCCC#N:

ion formed	atom	proton affinity (eV)
COS(=O)(=[OH+])OCCC#N	O	8.185
COS(=O)(=O)OCCC#[NH+]	N	8.179
C[OH+]S(=O)(=O)OCCC#N	O	7.731
COS(=O)(=O)[OH+]CCC#N	O	7.245

COS(=O)(=O)OCCC(=O)O:

ion formed	atom	proton affinity (eV)
COS(=O)(=O)OCCC(O)=[OH+]	O	8.711

COS(=O)(=O)OCCF:

ion formed	atom	proton affinity (eV)
COS(=O)(=[OH+])OCCF	O	8.151
C[OH+]S(=O)(=O)OCCF	O	7.660
COS(=O)(=O)[OH+]CCF	O	7.365

COS(=O)(=O)OCCN:

ion formed	atom	proton affinity (eV)
COS(=O)(=O)OCC[NH3+]	N	9.574

COS(=O)(=O)OCCO:

ion formed	atom	proton affinity (eV)
COS(=O)(=O)OCC[OH2+]	O	8.579
COS(=O)(=[OH+])OCCO	O	8.576
C[OH+]S(=O)(=O)OCCO	O	8.120
COS(=O)(=O)[OH+]CCO	O	7.665

COS(=O)(=O)OCCl:

ion formed	atom	proton affinity (eV)
COS(=O)(=[OH+])OCCl	O	7.814
C[OH+]S(=O)(=O)OCCl	O	7.300
COS(=O)(=O)[OH+]CCl	O	7.117

COS(=O)(=O)OCF:

ion formed	atom	proton affinity (eV)
COS(=O)(=[OH+])OCF	O	7.741
C[OH+]S(=O)(=O)OCF	O	7.224
COS(=O)(=O)[OH+]CF	O	7.082

COS(=O)(=O)OCN:

ion formed	atom	proton affinity (eV)
COS(=O)(=O)OC[NH3+]	N	9.006

COS(=O)(=O)OCO:

ion formed	atom	proton affinity (eV)
COS(=O)(=[OH+])OCO	O	8.024
COS(=O)(=O)OC[OH2+]	O	7.817
C[OH+]S(=O)(=O)OCO	O	7.547

COS(=O)(=O)OCOc1ccccc1:

ion formed	atom	proton affinity (eV)
COS(=O)(=[OH+])OCOc1ccccc1	O	8.296
COS(=O)(=O)OC[OH+]c1ccccc1	O	8.168
C[OH+]S(=O)(=O)OCOc1ccccc1	O	7.743

COS(=O)(=O)OCP(C)C:

ion formed	atom	proton affinity (eV)
COS(=O)(=O)OC[PH+](C)C	P	9.602
COS(=O)(=[OH+])OCP(C)C	O	8.392
COS(=O)(=O)[OH+]CP(C)C	O	7.612

COS(=O)(=O)OCS(C)(=O)=O:

ion formed	atom	proton affinity (eV)
COS(=O)(=O)OCS(C)(=O)=[OH+]	O	8.324
COS(=O)(=[OH+])OCS(C)(=O)=O	O	8.181